## Bonds broken and formed (computed, isolated molecules, 298.15 K, bond dissociation enthalpies in kcal/mol, ±0.5 kcal/mol)

COC(O)=CC(C)=O + hydrogen peroxide, OO → COC(O)=CO + acetic acid, CC(=O)O: ΔH -51.4 kcal/mol
  broken: C-C in COC(O)=CC(C)=O 114.5, O-O in hydrogen peroxide, OO 50.1
  formed: C-O in COC(O)=CO 106.7, C-O in acetic acid, CC(=O)O 109.3